**Isomers of C13H11Cl (calculated, isolated molecules, 298.15 K, ±3 kJ/mol)**

isomer: ΔH relative to the lowest isomer listed (kJ/mol)
- Cc1cccc(-c2ccc(Cl)cc2)c1: 0
- C#CCCC=C=Cc1ccc(Cl)cc1: 337
- Clc1ccc(C2C=CC=CC=C2)cc1: 164
- C#CC/C=C/C(=C)c1ccc(Cl)cc1: 290